Conformers (computed, gas phase, atoms numbered as in the SMILES, hydrogens last, machine-learned potential, ±0.1 kcal/mol)

C=CO[C@@H](/C=C\CN)[C@H]1CO1:

conformer  shape                                                                                                                    energy above the lowest (kcal/mol)
1          C1-C2-O3-C4 1°; C2-O3-C4-C5 78°; O3-C4-C5-C6 -149°; C5-C6-C7-N8 -4°; C6-C7-N8-H20 177°; hydrogen bond N8-H···O11 2.20 Å  0.00
2          C1-C2-O3-C4 174°; C2-O3-C4-C5 66°; O3-C4-C5-C6 -146°; C5-C6-C7-N8 -101°; C6-C7-N8-H20 69°                                1.38
3          C1-C2-O3-C4 -2°; C2-O3-C4-C5 156°; O3-C4-C5-C6 -152°; C5-C6-C7-N8 135°; C6-C7-N8-H20 -67°                                2.36
4          C1-C2-O3-C4 159°; C2-O3-C4-C5 163°; O3-C4-C5-C6 -153°; C5-C6-C7-N8 136°; C6-C7-N8-H20 174°                               2.57
5          C1-C2-O3-C4 164°; C2-O3-C4-C5 163°; O3-C4-C5-C6 -149°; C5-C6-C7-N8 123°; C6-C7-N8-H20 63°                                2.80

C=CO[C@@H](/C=C/CN)c1ccc(Cl)cc1:

conformer  shape                                                                                     energy above the lowest (kcal/mol)
1          C1-C2-O3-C4 3°; C2-O3-C4-C5 162°; O3-C4-C5-C6 128°; C5-C6-C7-N8 116°; C6-C7-N8-H24 -53°   0.00
2          C1-C2-O3-C4 3°; C2-O3-C4-C5 161°; O3-C4-C5-C6 125°; C5-C6-C7-N8 5°; C6-C7-N8-H24 -176°    0.04
3          C1-C2-O3-C4 4°; C2-O3-C4-C5 165°; O3-C4-C5-C6 -126°; C5-C6-C7-N8 114°; C6-C7-N8-H24 -54°  0.30
4          C1-C2-O3-C4 -1°; C2-O3-C4-C5 77°; O3-C4-C5-C6 -130°; C5-C6-C7-N8 122°; C6-C7-N8-H24 -68°  0.58
5          C1-C2-O3-C4 -7°; C2-O3-C4-C5 81°; O3-C4-C5-C6 7°; C5-C6-C7-N8 -6°; C6-C7-N8-H24 -68°      1.02